One bond to hydrogen stretched or pressed, computed positions (Å) and forces (eV/Å, ±0.009). Atoms in the order of the SMILES, hydrogens last

| molecule | bond | relaxed length (Å) | length (Å) | force on H, away from its neighbour (eV/Å) | energy above the relaxed shape (eV) |
| --- | --- | --- | --- | --- | --- |
| C#CCCC(=O)/N=C/CN | N10–H19 | 1.012 | 1.113 | -3.209 | 0.181 |
| N#CC[C@H]1C[C@@H]1c1ccc(N)cc1 | C3–H15 | 1.091 | 1.004 | 3.688 | 0.147 |
| CC(=O)NC[SiH2]Cc1ccccc1 | C5–H18 | 1.090 | 1.417 | -4.492 | 0.997 |
| CC(=O)C/C=C(\C)O | C7–H15 | 1.085 | 1.410 | -4.692 | 1.030 |
| CC(=O)[C@H](O)[C@@H](O)CC=O | O5–H15 | 0.969 | 0.892 | 4.815 | 0.169 |
| C=CC[C@H](O)/C=C\C(=O)c1ccco1 | C3–H19 | 1.092 | 1.201 | -2.587 | 0.156 |

# C#CCCC(=O)/N=C/CN

| atom | x (Å) | y (Å) | z (Å) | Fx (eV/Å) | Fy (eV/Å) | Fz (eV/Å) |
| --- | --- | --- | --- | --- | --- | --- |
| C1 | -4.092 | 2.225 | -1.209 | 0.084 | -0.044 | 0.084 |
| C2 | -3.299 | 1.814 | -0.399 | -0.067 | 0.036 | -0.069 |
| C3 | -2.321 | 1.299 | 0.555 | 0.003 | -0.039 | 0.010 |
| C4 | -1.247 | 0.470 | -0.139 | -0.011 | -0.003 | -0.011 |
| C5 | -0.221 | -0.058 | 0.827 | -0.004 | 0.005 | 0.036 |
| O6 | -0.288 | 0.083 | 2.026 | 0.003 | -0.005 | -0.034 |
| N7 | 0.808 | -0.800 | 0.199 | -0.002 | 0.001 | 0.006 |
| C8 | 1.999 | -0.513 | 0.541 | 0.009 | 0.029 | 0.016 |
| C9 | 3.182 | -1.260 | 0.001 | -0.076 | -0.081 | 0.072 |
| N10 | 2.905 | -2.374 | -0.879 | -1.492 | -2.118 | 1.444 |
| H11 | -4.796 | 2.591 | -1.912 | -0.026 | 0.014 | -0.027 |
| H12 | -2.822 | 0.690 | 1.307 | 0.004 | 0.005 | -0.003 |
| H13 | -1.858 | 2.126 | 1.092 | 0.007 | 0.021 | 0.008 |
| H14 | -1.684 | -0.382 | -0.660 | 0.003 | 0.004 | 0.005 |
| H15 | -0.732 | 1.053 | -0.905 | 0.004 | 0.006 | -0.003 |
| H16 | 2.203 | 0.295 | 1.250 | -0.006 | 0.000 | -0.001 |
| H17 | 3.765 | -1.609 | 0.858 | -0.006 | 0.011 | -0.013 |
| H18 | 3.826 | -0.540 | -0.512 | -0.010 | -0.015 | -0.025 |
| H19 | 2.281 | -3.123 | -0.342 | 1.691 | 2.244 | -1.556 |
| H20 | 2.333 | -2.057 | -1.652 | -0.106 | -0.069 | 0.061 |

# N#CC[C@H]1C[C@@H]1c1ccc(N)cc1

| atom | x (Å) | y (Å) | z (Å) | Fx (eV/Å) | Fy (eV/Å) | Fz (eV/Å) |
| --- | --- | --- | --- | --- | --- | --- |
| N1 | 2.569 | 3.958 | 1.136 | -0.033 | -0.033 | -0.066 |
| C2 | 2.190 | 3.490 | 0.148 | 0.100 | 0.021 | 0.118 |
| C3 | 1.710 | 2.866 | -1.084 | 2.927 | -1.630 | 0.934 |
| C4 | 1.449 | 1.382 | -0.923 | 0.087 | -0.011 | 0.023 |
| C5 | 2.309 | 0.531 | -0.042 | -0.019 | -0.007 | -0.018 |
| C6 | 0.881 | 0.823 | 0.353 | -0.023 | -0.002 | 0.041 |
| C7 | -0.167 | -0.228 | 0.318 | 0.016 | 0.008 | -0.009 |
| C8 | -0.158 | -1.266 | -0.616 | -0.027 | 0.021 | 0.020 |
| C9 | -1.160 | -2.226 | -0.636 | 0.017 | -0.034 | -0.033 |
| C10 | -2.205 | -2.184 | 0.288 | -0.013 | 0.038 | 0.040 |
| N11 | -3.247 | -3.116 | 0.230 | 0.006 | 0.020 | -0.007 |
| C12 | -2.220 | -1.151 | 1.226 | -0.012 | -0.035 | -0.028 |
| C13 | -1.216 | -0.194 | 1.235 | 0.004 | -0.005 | -0.010 |
| H14 | 2.458 | 3.038 | -1.860 | 0.053 | -0.037 | 0.032 |
| H15 | 0.870 | 3.338 | -1.365 | -3.097 | 1.714 | -1.035 |
| H16 | 1.084 | 0.919 | -1.830 | -0.011 | -0.003 | -0.015 |
| H17 | 2.537 | -0.471 | -0.375 | 0.007 | -0.013 | 0.002 |
| H18 | 3.085 | 1.017 | 0.531 | 0.005 | 0.003 | 0.001 |
| H19 | 0.773 | 1.533 | 1.164 | -0.001 | -0.009 | -0.016 |
| H20 | 0.638 | -1.335 | -1.346 | 0.009 | -0.003 | -0.001 |
| H21 | -1.133 | -3.017 | -1.376 | 0.000 | 0.015 | 0.017 |
| H22 | -2.984 | -3.997 | -0.178 | 0.004 | -0.019 | -0.006 |
| H23 | -3.720 | -3.254 | 1.107 | -0.005 | -0.001 | 0.012 |
| H24 | -3.026 | -1.095 | 1.946 | 0.002 | -0.003 | 0.003 |
| H25 | -1.248 | 0.597 | 1.973 | 0.004 | 0.007 | 0.005 |

# CC(=O)NC[SiH2]Cc1ccccc1

| atom | x (Å) | y (Å) | z (Å) | Fx (eV/Å) | Fy (eV/Å) | Fz (eV/Å) |
| --- | --- | --- | --- | --- | --- | --- |
| C1 | 0.186 | -1.985 | -2.332 | 0.007 | 0.003 | 0.018 |
| C2 | -1.009 | -1.824 | -1.424 | -0.084 | -0.009 | -0.096 |
| O3 | -2.150 | -2.032 | -1.806 | 0.071 | -0.019 | -0.062 |
| N4 | -0.728 | -1.432 | -0.156 | -0.384 | -0.076 | 0.053 |
| C5 | -1.797 | -1.092 | 0.772 | -2.846 | -2.094 | -0.818 |
| Si6 | -2.319 | 0.716 | 0.641 | -0.216 | -0.169 | -0.051 |
| C7 | -1.002 | 1.824 | 1.419 | 0.017 | -0.036 | 0.003 |
| C8 | 0.361 | 1.416 | 0.940 | 0.012 | -0.008 | 0.003 |
| C9 | 1.166 | 0.575 | 1.712 | 0.016 | 0.009 | -0.023 |
| C10 | 2.379 | 0.098 | 1.222 | 0.000 | -0.003 | -0.003 |
| C11 | 2.809 | 0.459 | -0.051 | 0.000 | -0.012 | 0.023 |
| C12 | 2.023 | 1.310 | -0.821 | 0.005 | 0.007 | -0.025 |
| C13 | 0.812 | 1.782 | -0.331 | -0.003 | -0.003 | 0.016 |
| H14 | 0.151 | -1.203 | -3.088 | -0.005 | 0.000 | -0.003 |
| H15 | 0.112 | -2.944 | -2.838 | -0.002 | -0.012 | -0.006 |
| H16 | 1.133 | -1.921 | -1.800 | 0.003 | 0.005 | 0.003 |
| H17 | 0.209 | -1.134 | 0.059 | 0.007 | -0.034 | 0.063 |
| H18 | -2.903 | -1.921 | 0.460 | 3.547 | 2.589 | 0.949 |
| H19 | -1.477 | -1.340 | 1.786 | -0.157 | -0.166 | -0.045 |
| H20 | -3.609 | 0.927 | 1.335 | 0.023 | 0.013 | 0.000 |
| H21 | -2.448 | 1.065 | -0.786 | 0.011 | 0.006 | -0.008 |
| H22 | -1.064 | 1.744 | 2.505 | 0.000 | -0.001 | 0.012 |
| H23 | -1.216 | 2.861 | 1.155 | -0.008 | 0.003 | -0.008 |
| H24 | 0.838 | 0.287 | 2.702 | -0.006 | -0.002 | 0.015 |
| H25 | 2.986 | -0.553 | 1.835 | 0.000 | 0.003 | -0.002 |
| H26 | 3.750 | 0.090 | -0.434 | 0.001 | -0.002 | 0.001 |
| H27 | 2.352 | 1.603 | -1.809 | -0.005 | 0.002 | 0.004 |
| H28 | 0.199 | 2.430 | -0.943 | -0.006 | 0.007 | -0.011 |

# CC(=O)C/C=C(\C)O

| atom | x (Å) | y (Å) | z (Å) | Fx (eV/Å) | Fy (eV/Å) | Fz (eV/Å) |
| --- | --- | --- | --- | --- | --- | --- |
| C1 | -1.328 | -0.630 | -1.724 | 0.010 | -0.019 | 0.012 |
| C2 | -0.150 | 0.282 | -1.942 | 0.000 | -0.001 | -0.030 |
| O3 | 0.446 | 0.330 | -2.995 | -0.007 | 0.001 | 0.005 |
| C4 | 0.280 | 1.124 | -0.752 | 0.040 | 0.043 | -0.041 |
| C5 | 1.153 | 0.299 | 0.148 | -0.010 | 0.013 | -0.012 |
| C6 | 0.814 | -0.209 | 1.337 | -0.148 | 0.211 | -0.262 |
| C7 | -0.481 | -0.062 | 2.059 | -2.424 | 2.134 | -1.856 |
| O8 | 1.676 | -0.974 | 2.078 | -0.081 | -0.009 | 0.075 |
| H9 | -1.202 | -1.194 | -0.800 | -0.004 | 0.006 | -0.001 |
| H10 | -2.231 | -0.027 | -1.616 | -0.006 | 0.004 | 0.001 |
| H11 | -1.441 | -1.305 | -2.566 | 0.000 | 0.001 | -0.006 |
| H12 | 0.834 | 1.979 | -1.136 | 0.014 | -0.011 | -0.009 |
| H13 | -0.598 | 1.487 | -0.220 | 0.053 | -0.011 | -0.036 |
| H14 | 2.143 | 0.075 | -0.238 | -0.010 | 0.003 | 0.008 |
| H15 | -1.397 | 0.743 | 1.351 | 2.976 | -2.699 | 2.425 |
| H16 | -0.924 | -1.045 | 2.218 | -0.220 | 0.127 | -0.160 |
| H17 | -0.305 | 0.378 | 3.040 | -0.170 | 0.193 | -0.110 |
| H18 | 2.501 | -1.066 | 1.594 | -0.012 | 0.012 | -0.002 |

# CC(=O)[C@H](O)[C@@H](O)CC=O

| atom | x (Å) | y (Å) | z (Å) | Fx (eV/Å) | Fy (eV/Å) | Fz (eV/Å) |
| --- | --- | --- | --- | --- | --- | --- |
| C1 | 0.059 | 1.795 | 1.828 | 0.014 | -0.011 | -0.002 |
| C2 | -1.053 | 1.170 | 1.042 | -0.056 | 0.004 | 0.004 |
| O3 | -2.221 | 1.272 | 1.353 | 0.026 | 0.000 | 0.006 |
| C4 | -0.695 | 0.378 | -0.206 | 0.132 | -0.003 | -0.026 |
| O5 | -1.857 | -0.223 | -0.726 | 3.635 | -1.746 | -2.428 |
| C6 | 0.320 | -0.721 | 0.099 | 0.014 | 0.003 | 0.013 |
| O7 | -0.225 | -1.610 | 1.054 | -0.047 | -0.005 | -0.018 |
| C8 | 0.730 | -1.458 | -1.165 | -0.004 | 0.020 | -0.032 |
| C9 | 1.624 | -0.660 | -2.069 | -0.012 | -0.029 | 0.003 |
| O10 | 2.013 | 0.459 | -1.825 | 0.006 | 0.024 | 0.004 |
| H11 | 0.848 | 2.161 | 1.173 | 0.004 | 0.004 | 0.001 |
| H12 | -0.335 | 2.599 | 2.441 | 0.000 | -0.010 | -0.007 |
| H13 | 0.489 | 1.031 | 2.476 | 0.001 | 0.003 | -0.003 |
| H14 | -0.256 | 1.077 | -0.926 | -0.015 | -0.017 | 0.001 |
| H15 | -2.529 | 0.121 | -0.251 | -3.743 | 1.780 | 2.457 |
| H16 | 1.206 | -0.279 | 0.554 | -0.013 | -0.001 | -0.008 |
| H17 | -1.108 | -1.835 | 0.739 | 0.045 | 0.000 | 0.021 |
| H18 | 1.263 | -2.372 | -0.895 | 0.008 | -0.012 | 0.011 |
| H19 | -0.150 | -1.771 | -1.735 | 0.006 | 0.000 | 0.004 |
| H20 | 1.933 | -1.164 | -3.001 | -0.001 | -0.003 | -0.001 |

# C=CC[C@H](O)/C=C\C(=O)c1ccco1

| atom | x (Å) | y (Å) | z (Å) | Fx (eV/Å) | Fy (eV/Å) | Fz (eV/Å) |
| --- | --- | --- | --- | --- | --- | --- |
| C1 | 1.829 | -0.526 | -3.967 | -0.005 | -0.056 | 0.023 |
| C2 | 0.741 | -1.025 | -3.381 | 0.052 | 0.148 | -0.067 |
| C3 | -0.533 | -0.271 | -3.174 | 0.151 | 2.071 | -0.919 |
| C4 | -0.885 | -0.130 | -1.701 | 0.004 | 0.144 | -0.072 |
| O5 | -2.158 | 0.486 | -1.631 | -0.002 | -0.021 | 0.015 |
| C6 | 0.156 | 0.685 | -0.970 | 0.023 | 0.006 | 0.041 |
| C7 | 0.250 | 0.849 | 0.359 | -0.024 | -0.032 | -0.017 |
| C8 | -0.674 | 0.232 | 1.328 | 0.006 | 0.016 | 0.009 |
| O9 | -1.770 | -0.229 | 1.025 | 0.003 | 0.000 | -0.004 |
| C10 | -0.251 | 0.183 | 2.729 | -0.001 | -0.003 | -0.014 |
| C11 | -0.890 | -0.289 | 3.837 | -0.022 | 0.000 | 0.008 |
| C12 | -0.002 | -0.079 | 4.928 | -0.005 | -0.011 | 0.006 |
| C13 | 1.108 | 0.503 | 4.402 | 0.002 | 0.006 | -0.040 |
| O14 | 0.979 | 0.671 | 3.066 | 0.006 | 0.007 | 0.034 |
| H15 | 2.726 | -1.117 | -4.086 | 0.001 | -0.003 | -0.002 |
| H16 | 1.846 | 0.486 | -4.350 | -0.014 | 0.015 | -0.003 |
| H17 | 0.764 | -2.044 | -3.010 | -0.019 | -0.005 | 0.006 |
| H18 | -1.363 | -0.790 | -3.655 | -0.008 | 0.087 | -0.043 |
| H19 | -0.459 | 0.823 | -3.664 | -0.165 | -2.356 | 1.056 |
| H20 | -0.930 | -1.126 | -1.246 | 0.002 | -0.019 | -0.010 |
| H21 | -2.428 | 0.390 | -0.709 | -0.001 | 0.003 | -0.004 |
| H22 | 0.898 | 1.182 | -1.584 | -0.008 | -0.003 | -0.011 |
| H23 | 1.055 | 1.442 | 0.768 | 0.006 | 0.008 | 0.005 |
| H24 | -1.873 | -0.724 | 3.847 | 0.016 | 0.001 | -0.001 |
| H25 | -0.161 | -0.324 | 5.963 | -0.001 | 0.002 | 0.000 |
| H26 | 2.033 | 0.843 | 4.829 | 0.003 | -0.002 | 0.004 |